## Computed conformers (isolated molecules, atoms numbered as in the SMILES, hydrogens last, ±0.004 eV)

### CC(C)CC(N)=C=O

conformer: shape | energy above the lowest (eV)
1: C1-C2-C4-C5 -71°; C2-C4-C5-N6 -86°; C4-C5-N6-H18 108° | 0.000
2: C1-C2-C4-C5 -179°; C2-C4-C5-N6 -85°; C4-C5-N6-H18 112° | 0.003

### CN(/C=C/CO)CC=O

1: C1-N2-C3-C4 -156°; C3-C4-C5-O6 -116°; C4-C5-O6-H17 46°; C1-N2-C7-C8 73°; N2-C7-C8-O9 -4° | 0.000
2: C1-N2-C3-C4 8°; C3-C4-C5-O6 -113°; C4-C5-O6-H17 47°; C1-N2-C7-C8 68°; N2-C7-C8-O9 2° | 0.005
3: C1-N2-C3-C4 -6°; C3-C4-C5-O6 113°; C4-C5-O6-H17 -50°; C1-N2-C7-C8 -66°; N2-C7-C8-O9 140° | 0.025
4: C1-N2-C3-C4 155°; C3-C4-C5-O6 -112°; C4-C5-O6-H17 48°; C1-N2-C7-C8 -80°; N2-C7-C8-O9 -172° | 0.041
5: C1-N2-C3-C4 145°; C3-C4-C5-O6 -101°; C4-C5-O6-H17 -54°; C1-N2-C7-C8 151°; N2-C7-C8-O9 157° | 0.048

### O/C(=C\CF)CC1CCC1

1: H11-O1-C2-C3 -14°; C2-C3-C4-F5 42°; O1-C2-C6-C7 -66°; C2-C6-C7-C8 -67° | 0.000
2: H11-O1-C2-C3 0°; C2-C3-C4-F5 -1°; O1-C2-C6-C7 -65°; C2-C6-C7-C8 -68° | 0.013
3: H11-O1-C2-C3 -13°; C2-C3-C4-F5 40°; O1-C2-C6-C7 -74°; C2-C6-C7-C8 172° | 0.027
4: H11-O1-C2-C3 -1°; C2-C3-C4-F5 3°; O1-C2-C6-C7 -177°; C2-C6-C7-C8 71° | 0.037
5: H11-O1-C2-C3 -1°; C2-C3-C4-F5 2°; O1-C2-C6-C7 -80°; C2-C6-C7-C8 -56° | 0.067

### CC(C)[C@H]1CO[C@H](F)C[C@](C)(S(N)(=O)=O)[C@H]1CO

1: C1-C2-C4-C5 179°; C9-C10-S12-N13 178°; C10-S12-N13-H35 -114°; C10-C16-C17-O18 78°; C16-C17-O18-H40 -18°; hydrogen bond O18-H···O6 1.81 Å | 0.000
2: C1-C2-C4-C5 180°; C9-C10-S12-N13 59°; C10-S12-N13-H35 115°; C10-C16-C17-O18 68°; C16-C17-O18-H40 7°; hydrogen bond O18-H···O6 1.77 Å | 0.003
3: C1-C2-C4-C5 -177°; C9-C10-S12-N13 173°; C10-S12-N13-H35 50°; C10-C16-C17-O18 -77°; C16-C17-O18-H40 -179° | 0.006
4: C1-C2-C4-C5 55°; C9-C10-S12-N13 -65°; C10-S12-N13-H35 114°; C10-C16-C17-O18 -78°; C16-C17-O18-H40 -45° | 0.214
5: C1-C2-C4-C5 71°; C9-C10-S12-N13 33°; C10-S12-N13-H35 -95°; C10-C16-C17-O18 55°; C16-C17-O18-H40 -180° | 0.274

### CC(C)[C@H]1CO[C@H](F)C[C@](C)(S(N)(=O)=O)[C@@H]1CO

1: C1-C2-C4-C5 62°; C9-C10-S12-N13 167°; C10-S12-N13-H35 -112°; C10-C16-C17-O18 59°; C16-C17-O18-H40 -84° | 0.000
2: C1-C2-C4-C5 163°; C9-C10-S12-N13 -171°; C10-S12-N13-H35 -144°; C10-C16-C17-O18 75°; C16-C17-O18-H40 -94°; hydrogen bond N13-H···O18 2.09 Å; hydrogen bond O18-H···O14 1.90 Å | 0.029
3: C1-C2-C4-C5 174°; C9-C10-S12-N13 -166°; C10-S12-N13-H35 -145°; C10-C16-C17-O18 79°; C16-C17-O18-H40 -90°; hydrogen bond N13-H···O18 2.24 Å; hydrogen bond O18-H···O14 1.91 Å | 0.033
4: C1-C2-C4-C5 -70°; C9-C10-S12-N13 -170°; C10-S12-N13-H35 62°; C10-C16-C17-O18 77°; C16-C17-O18-H40 -96°; hydrogen bond N13-H···O18 2.05 Å; hydrogen bond O18-H···O14 1.93 Å | 0.056
5: C1-C2-C4-C5 -72°; C9-C10-S12-N13 53°; C10-S12-N13-H35 -112°; C10-C16-C17-O18 -86°; C16-C17-O18-H40 89°; hydrogen bond O18-H···O15 1.97 Å | 0.071

### C=CC[C@@H]1C=C[C@H](c2ccco2)C=C1

1: C1-C2-C3-C4 -123°; C2-C3-C4-C5 61°; C6-C7-C8-C9 -23° | 0.000
2: C1-C2-C3-C4 117°; C2-C3-C4-C5 -66°; C6-C7-C8-C9 117° | 0.026
3: C1-C2-C3-C4 109°; C2-C3-C4-C5 -177°; C6-C7-C8-C9 117° | 0.041
4: C1-C2-C3-C4 -10°; C2-C3-C4-C5 -70°; C6-C7-C8-C9 118° | 0.072
5: C1-C2-C3-C4 0°; C2-C3-C4-C5 64°; C6-C7-C8-C9 117° | 0.111